Bond strengths of NC(=O)C1CS1, calculated (isolated molecules, 298.15 K, from a machine-learned potential, ±1.8 kJ/mol):

bond: radicals formed; bond dissociation enthalpy (kJ/mol)
C-C: N[C]=O + [CH]1CS1; 376.9
C-H: NC(=O)[C]1CS1 + [H]; 413.7
C-N: [NH2] + O=[C]C1CS1; 421.4
C-H: NC(=O)C1[CH]S1 + [H]; 426.1
N-H: [NH]C(=O)C1CS1 + [H]; 470.2